# Calculated enthalpies of isomers (isolated molecules, 298.15 K)

## C13H14ClN3O4 (±0.013 eV)

{"isomer": "C#C[C@@H]1Cc2nnoc2[C@H]([C@@H](Cl)C(=O)O)N[C@@H](C(C)=O)C1", "enthalpy_above_the_lowest_of_these_ev": 0.132}
{"isomer": "C#C[C@@H]1Cc2nnoc2[C@@H]([C@H](Cl)C(=O)O)N[C@@H](C(C)=O)C1", "enthalpy_above_the_lowest_of_these_ev": 0.000}
{"isomer": "C#C[C@@H]1Cc2nnoc2[C@@H]([C@@H](Cl)C(=O)O)N[C@H](C(C)=O)C1", "enthalpy_above_the_lowest_of_these_ev": 0.140}
{"isomer": "C#C[C@@H]1Cc2nnoc2[C@@H]([C@H](Cl)C(=O)O)N[C@H](C(C)=O)C1", "enthalpy_above_the_lowest_of_these_ev": 0.142}

## C7H10O5 (±0.01 eV)

{"isomer": "O=C(O)[C@@H]1CCC[C@@H](C(=O)O)O1", "enthalpy_above_the_lowest_of_these_ev": 0.017}
{"isomer": "O=C(O)[C@@H]1CCC[C@H](C(=O)O)O1", "enthalpy_above_the_lowest_of_these_ev": 0.000}

## C18H24N2OS (±0.014 eV)

{"isomer": "O=C(N[C@@H]1CC[C@@H]2[C@H]3CCCN[C@@H]3S[C@@H]2C1)c1ccccc1", "enthalpy_above_the_lowest_of_these_ev": 0.000}
{"isomer": "O=C(N[C@@H]1CC[C@@H]2[C@@H]3CCCN[C@H]3S[C@@H]2C1)c1ccccc1", "enthalpy_above_the_lowest_of_these_ev": 0.180}
{"isomer": "O=C(N[C@@H]1CC[C@@H]2[C@@H]3CCCN[C@@H]3S[C@H]2C1)c1ccccc1", "enthalpy_above_the_lowest_of_these_ev": 0.151}
{"isomer": "O=C(N[C@@H]1CC[C@@H]2[C@@H]3CCCN[C@@H]3S[C@@H]2C1)c1ccccc1", "enthalpy_above_the_lowest_of_these_ev": 0.182}

## C7H15NO2SSi (±0.01 eV)

{"isomer": "C[Si](C)(C)/N=C/C=C\\S(C)(=O)=O", "enthalpy_above_the_lowest_of_these_ev": 0.106}
{"isomer": "C[Si](C)(C)/N=C\\C=C/S(C)(=O)=O", "enthalpy_above_the_lowest_of_these_ev": 0.292}
{"isomer": "C[Si](C)(C)/N=C/C=C/S(C)(=O)=O", "enthalpy_above_the_lowest_of_these_ev": 0.000}
{"isomer": "C[Si](C)(C)/N=C\\C=C\\S(C)(=O)=O", "enthalpy_above_the_lowest_of_these_ev": 0.126}

## C7H17BrOSSi (±0.009 eV)

{"isomer": "C[S@@](=O)[C@H](Br)CC[Si](C)(C)C", "enthalpy_above_the_lowest_of_these_ev": 0.023}
{"isomer": "C[S@@](=O)[C@@H](Br)CC[Si](C)(C)C", "enthalpy_above_the_lowest_of_these_ev": 0.000}

## C5H4F4O (±0.02 eV)

{"isomer": "C=C(/C=C/F)OC(F)(F)F", "enthalpy_above_the_lowest_of_these_ev": 0.000}
{"isomer": "FC[C@@H]1C=C1OC(F)(F)F", "enthalpy_above_the_lowest_of_these_ev": 1.662}
{"isomer": "FCCC#COC(F)(F)F", "enthalpy_above_the_lowest_of_these_ev": 1.272}

## C5H7N3OS (±0.02 eV)

{"isomer": "NCCC(=O)c1cnsn1", "enthalpy_above_the_lowest_of_these_ev": 1.052}
{"isomer": "COc1ncc(SC)nn1", "enthalpy_above_the_lowest_of_these_ev": 2.210}
{"isomer": "NCCC(=O)c1csnn1", "enthalpy_above_the_lowest_of_these_ev": 1.766}
{"isomer": "OCCc1cc(S)nnn1", "enthalpy_above_the_lowest_of_these_ev": 2.652}
{"isomer": "CC(=O)Nc1csc(N)n1", "enthalpy_above_the_lowest_of_these_ev": 0.000}
{"isomer": "NNC(=S)Nc1ccco1", "enthalpy_above_the_lowest_of_these_ev": 2.120}

## C9H15NO3 (±0.01 eV)

{"isomer": "CC(=O)N[C@@H]1CC[C@H](CC(=O)O)C1", "enthalpy_above_the_lowest_of_these_ev": 0.000}
{"isomer": "CC(=O)N[C@@H]1CC[C@@H](CC(=O)O)C1", "enthalpy_above_the_lowest_of_these_ev": 0.091}